Computed bonds broken and formed (isolated molecules, 298.15 K, bond dissociation enthalpies in kcal/mol, machine-learned potential, ±0.6 kcal/mol)

COC(=O)C=CC(=O)Cc1ccc(F)cc1 + hydrogen ([H][H]) -> C=CC(=O)Cc1ccc(F)cc1 + methyl formate (COC=O): ΔH -1.7 kcal/mol
  broken: C-C in COC(=O)C=CC(=O)Cc1ccc(F)cc1 104.5, H-H in hydrogen ([H][H]) 104.1
  formed: C-H in C=CC(=O)Cc1ccc(F)cc1 110.9, C-H in methyl formate (COC=O) 99.4